## Geometry, calculated (isolated molecules, Å, at the energy minimum)

### Nc1ccc([C@@H]2NC(=O)[C@H]2[C@H]2CO2)cc1, C11H12N2O2

Rotational constants (GHz): 1.547, 0.299, 0.271

27
Nc1ccc([C@@H]2NC(=O)[C@H]2[C@H]2CO2)cc1
N -1.6518 -0.0472 1.5276
C -1.1107 -4.0127 1.1903
N 2.4992 3.5486 -1.9938
H 0.8019 2.0043 -3.3323
C 1.5482 2.4380 -0.0587
H -0.7112 0.3287 -2.3537
H -0.8990 -5.0302 0.8902
H 2.7645 4.2974 -1.3762
C -0.3277 -1.5592 0.9802
C 0.6981 1.4887 0.4860
C 0.7764 1.8624 -2.2595
H 0.0248 -3.1570 -0.4802
O -1.4336 -1.6206 3.2690
H -2.4247 0.5613 1.7433
C 1.5994 2.6365 -1.4418
H 0.6649 1.3569 1.5599
O -1.9440 -3.2842 0.2762
H 2.2358 3.8963 -2.9005
H 0.7329 -1.3884 1.1636
H -1.7178 -0.7109 -0.5012
H 2.1813 3.0317 0.5882
C -0.5700 -2.9116 0.3935
C -1.0052 -0.3559 0.2453
H -1.3289 -3.8385 2.2350
C -0.0742 0.9154 -1.7036
C -0.1244 0.7095 -0.3282
C -1.2042 -1.1594 2.1814

### Nc1ccc([C@@H]2NC(=O)[C@@H]2N)cc1, C9H11N3O

Rotational constants (GHz): 1.950, 0.446, 0.428

24
Nc1ccc([C@@H]2NC(=O)[C@@H]2N)cc1
H -3.2649 1.3180 -0.5528
H -0.2067 -0.3393 1.8268
C 1.0566 0.0241 -1.2835
H -2.1645 0.1812 -0.1445
C 0.0531 1.8198 0.1465
N -2.2853 1.0745 -0.6040
H 0.6699 2.4942 -0.4469
H 1.2463 0.7777 -2.0371
C -1.4479 2.2711 1.5566
C 1.1585 -2.2877 -0.5896
H 0.3857 -2.6774 1.3755
N 1.4414 -3.6246 -0.8690
O -2.2585 2.3796 2.4385
C 1.3952 -1.2952 -1.5432
C 0.5766 -1.9213 0.6249
H 1.5948 -4.1982 -0.0570
N -0.0770 2.2303 1.5462
C 0.4733 0.3965 -0.0740
C -1.4879 2.0912 0.0191
H -1.6792 3.0489 -0.4634
H 0.5783 2.1609 2.3079
H 1.8434 -1.5624 -2.4916
C 0.2404 -0.5973 0.8753
H 2.1583 -3.7646 -1.5606